Vibrations of COC(C)(CBr)OC, C5H11BrO2 (calculated, isolated molecules, harmonic)

Harmonic vibrations (cm^-1): 88, 106, 138, 142, 169, 203, 244, 269, 312, 352, 365, 407, 561, 603, 704, 766, 856, 905, 949, 1069, 1093, 1119, 1154, 1183, 1186, 1198, 1227, 1254, 1290, 1318, 1418, 1466, 1472, 1477, 1494, 1501, 1507, 1512, 1523, 1527, 3027, 3031, 3060, 3097, 3102, 3119, 3145, 3148, 3148, 3153, 3186
Zero-point energy: 420.7 kJ/mol
Entropy at 298.15 K (vibrations below 60 cm^-1 counted as 60): 414.1 J/(mol K)
Rotational constants (GHz): 2.697, 0.778, 0.704